# Reaction enthalpies from bond strengths, computed (gas phase, 298.15 K, bond dissociation enthalpies in kJ/mol, ±1.9 kJ/mol)

C=CC(C)(O)C#N + O -> C=CO + CC(O)C#N
Broken: C-C in C=CC(C)(O)C#N 365.2, O-H in O 496.4
Formed: C-O in C=CO 458.8, C-H in CC(O)C#N 356.6
ΔH = 861.6 - 815.4 = 46.2 kJ/mol